## Computed conformers (gas phase, atoms numbered as in the SMILES, hydrogens last, machine-learned potential, ±0.1 kcal/mol)

### C[C@@](/C=N\O)(c1nc(S)n[nH]1)S(N)(=O)=O

conformer: shape | ΔE (kcal/mol)
1: C1-C2-C3-N4 66°; C3-N4-O5-H20 -178°; C1-C2-C6-N7 50°; N7-C8-S9-H21 177°; C1-C2-S12-N13 -57°; hydrogen bond N13-H···N7 2.27 Å | 0.00
2: C1-C2-C3-N4 75°; C3-N4-O5-H20 178°; C1-C2-C6-N7 4°; N7-C8-S9-H21 0°; C1-C2-S12-N13 -64° | 1.17
3: C1-C2-C3-N4 66°; C3-N4-O5-H20 -178°; C1-C2-C6-N7 49°; N7-C8-S9-H21 178°; C1-C2-S12-N13 -53° | 2.07
4: C1-C2-C3-N4 73°; C3-N4-O5-H20 177°; C1-C2-C6-N7 2°; N7-C8-S9-H21 2°; C1-C2-S12-N13 61° | 2.66

### CC(C)/C=N\C(=O)CCc1ccccc1

1: C1-C2-C4-N5 -103°; C4-N5-C6-O7 81°; N5-C6-C8-C9 152°; C6-C8-C9-C10 -64°; C8-C9-C10-C11 103° | 0.00
2: C1-C2-C4-N5 -109°; C4-N5-C6-O7 60°; N5-C6-C8-C9 41°; C6-C8-C9-C10 61°; C8-C9-C10-C11 20° | 1.35
3: C1-C2-C4-N5 -103°; C4-N5-C6-O7 77°; N5-C6-C8-C9 -178°; C6-C8-C9-C10 -178°; C8-C9-C10-C11 85° | 2.67
4: C1-C2-C4-N5 -102°; C4-N5-C6-O7 76°; N5-C6-C8-C9 -177°; C6-C8-C9-C10 -180°; C8-C9-C10-C11 -94° | 2.67

### O=C(CS)O/N=C/B(O)O

1: O1-C2-C3-S4 -85°; C2-C3-S4-H13 61°; O1-C2-O5-N6 2°; C2-O5-N6-C7 178°; N6-C7-B8-O9 -180° | 0.00
2: O1-C2-C3-S4 103°; C2-C3-S4-H13 67°; O1-C2-O5-N6 -3°; C2-O5-N6-C7 179°; N6-C7-B8-O9 -180° | 0.36
3: O1-C2-C3-S4 -103°; C2-C3-S4-H13 67°; O1-C2-O5-N6 -180°; C2-O5-N6-C7 -177°; N6-C7-B8-O9 175° | 1.16
4: O1-C2-C3-S4 103°; C2-C3-S4-H13 -68°; O1-C2-O5-N6 -180°; C2-O5-N6-C7 178°; N6-C7-B8-O9 6° | 4.01

### NC(=O)[C@@H](B(O)O)c1ccccc1

1: H14-N1-C2-O3 -1°; N1-C2-C4-B5 -140°; C2-C4-B5-O6 155°; C4-B5-O6-H17 176°; C4-B5-O7-H18 5°; hydrogen bond O7-H···O3 1.82 Å | 0.00
2: H14-N1-C2-O3 -8°; N1-C2-C4-B5 154°; C2-C4-B5-O6 -162°; C4-B5-O6-H17 -177°; C4-B5-O7-H18 -5°; hydrogen bond O7-H···O3 1.83 Å | 0.86
3: H14-N1-C2-O3 178°; N1-C2-C4-B5 -133°; C2-C4-B5-O6 -32°; C4-B5-O6-H17 5°; C4-B5-O7-H18 -4°; hydrogen bond O6-H···O3 1.87 Å | 1.34
4: H14-N1-C2-O3 -9°; N1-C2-C4-B5 80°; C2-C4-B5-O6 48°; C4-B5-O6-H17 178°; C4-B5-O7-H18 -177° | 10.62

### CC(=O)N[C@@H]1CN[C@@H]2OCO[C@@]21NC(=O)c1cccc(NO)c1

1: C1-C2-N4-C5 -173°; C2-N4-C5-C6 -166°; O11-C12-N13-C14 64°; C12-N13-C14-O15 11°; N13-C14-C16-C17 15°; hydrogen bond N13-H···O3 2.03 Å | 0.00
2: C1-C2-N4-C5 -176°; C2-N4-C5-C6 -164°; O11-C12-N13-C14 67°; C12-N13-C14-O15 8°; N13-C14-C16-C17 0°; hydrogen bond N13-H···O3 2.03 Å | 0.54
3: C1-C2-N4-C5 -174°; C2-N4-C5-C6 -165°; O11-C12-N13-C14 66°; C12-N13-C14-O15 11°; N13-C14-C16-C17 13°; hydrogen bond N13-H···O3 2.03 Å | 2.47
4: C1-C2-N4-C5 179°; C2-N4-C5-C6 -100°; O11-C12-N13-C14 64°; C12-N13-C14-O15 6°; N13-C14-C16-C17 160° | 3.61
5: C1-C2-N4-C5 21°; C2-N4-C5-C6 -143°; O11-C12-N13-C14 176°; C12-N13-C14-O15 -3°; N13-C14-C16-C17 153° | 7.23

### CC(=O)N[C@@H]1CN[C@H]2OCO[C@@]12NC(=O)c1cccc(NO)c1

1: C1-C2-N4-C5 -180°; C2-N4-C5-C6 -166°; O11-C12-N13-C14 -74°; C12-N13-C14-O15 -5°; N13-C14-C16-C17 1°; hydrogen bond N13-H···O3 2.00 Å | 0.00
2: C1-C2-N4-C5 -175°; C2-N4-C5-C6 -165°; O11-C12-N13-C14 -167°; C12-N13-C14-O15 9°; N13-C14-C16-C17 -19° | 3.98
3: C1-C2-N4-C5 -174°; C2-N4-C5-C6 -165°; O11-C12-N13-C14 -166°; C12-N13-C14-O15 9°; N13-C14-C16-C17 159° | 4.37
4: C1-C2-N4-C5 168°; C2-N4-C5-C6 53°; O11-C12-N13-C14 75°; C12-N13-C14-O15 12°; N13-C14-C16-C17 159°; hydrogen bond N4-H···O15 2.29 Å | 5.05
5: C1-C2-N4-C5 -173°; C2-N4-C5-C6 -175°; O11-C12-N13-C14 -175°; C12-N13-C14-O15 12°; N13-C14-C16-C17 163° | 7.24